Reaction enthalpies from bond strengths, calculated (isolated molecules, 298.15 K, bond dissociation enthalpies in kcal/mol, ±0.5 kcal/mol)

O=Cc1cc(CO)on1 + ammonia, N -> Nc1cc(C=O)no1 + methanol, CO
Broken: C-C in O=Cc1cc(CO)on1 107.2, N-H in ammonia, N 107.2
Formed: C-N in Nc1cc(C=O)no1 113.9, C-H in methanol, CO 96.0
ΔH = 214.4 - 209.9 = 4.5 kcal/mol